# Geometry of OCC[C@@H](O)Cl, C3H7ClO2 (calculated, gas phase, Å, at the energy minimum)

13
OCC[C@@H](O)Cl C3H7ClO2
O 0.7048 1.5706 -0.0071
C 0.9893 0.3063 0.6025
C -0.3083 -0.4636 0.7106
C -1.0001 -0.7223 -0.6180
O -1.4359 0.4125 -1.2527
Cl 0.1332 -1.6857 -1.6920
H 1.5313 1.9944 -0.2416
H 1.4085 0.4577 1.5987
H 1.7043 -0.2509 -0.0028
H -1.0123 0.0946 1.3308
H -0.1085 -1.4176 1.1973
H -1.8498 -1.3855 -0.4985
H -0.7564 1.0896 -1.1272

Rotational constants (GHz): 4.068, 1.998, 1.775